Vibrations of CC(=O)O[C@H]1C[C@H]1/C=C/O, C7H10O3 (computed, gas phase, harmonic):

Vibrational wavenumbers, cm⁻¹: 36, 57, 82, 106, 146, 178, 212, 294, 353, 398, 429, 446, 547, 595, 610, 691, 804, 827, 831, 868, 964, 965, 984, 1033, 1065, 1071, 1086, 1102, 1126, 1157, 1175, 1234, 1259, 1279, 1335, 1384, 1398, 1413, 1424, 1481, 1488, 1495, 1727, 1806, 3065, 3137, 3140, 3152, 3156, 3182, 3195, 3214, 3249, 3822
Zero-point energy: 4.419 eV
Entropy at 298.15 K (vibrations below 60 cm^-1 counted as 60): 429.8 J/(mol K)
Rotational constants (GHz): 1.701, 0.980, 0.752